## Proton affinities of CN(C)C1CCCC(C(=O)OO)C1 (computed, gas phase, 298.15 K, from a machine-learned potential, ±2 kJ/mol)

ion formed,atom,proton affinity (kJ/mol)
C[NH+](C)C1CCCC(C(=O)OO)C1,N,962.8
CN(C)C1CCCC(C(=[OH+])OO)C1,O,822.1